Conformers, calculated (isolated molecules, atoms numbered as in the SMILES, hydrogens last, from a machine-learned potential, ±0.004 eV):

CC/C(S)=N/O:

conformer: shape | energy above the lowest (eV)
1: C1-C2-C3-S4 -68°; C2-C3-S4-H12 180°; C3-N5-O6-H13 180° | 0.000
2: C1-C2-C3-S4 -70°; C2-C3-S4-H12 -3°; C3-N5-O6-H13 -179° | 0.037
3: C1-C2-C3-S4 -179°; C2-C3-S4-H12 -1°; C3-N5-O6-H13 -179° | 0.041
4: C1-C2-C3-S4 -66°; C2-C3-S4-H12 61°; C3-N5-O6-H13 7° | 0.273
5: C1-C2-C3-S4 180°; C2-C3-S4-H12 -1°; C3-N5-O6-H13 -1° | 0.307

CC/C(S)=N\O:

1: C1-C2-C3-S4 -95°; C2-C3-S4-H12 174°; C3-N5-O6-H13 177° | 0.000
2: C1-C2-C3-S4 85°; C2-C3-S4-H12 27°; C3-N5-O6-H13 -177° | 0.055